Tautomers, computed (gas phase, 298.15 K, from a machine-learned potential, ±2 kJ/mol)

| tautomer A | tautomer B | ΔH (A to B) (kJ/mol) | ΔG (A to B) (kJ/mol) |
| --- | --- | --- | --- |
| NC(Oc1ccccc1)=C(O)O | NC(Oc1ccccc1)C(=O)O | -94.5 | -93.2 |
| N=C(Oc1ccccc1)C(O)O | NC(Oc1ccccc1)C(=O)O | -54.3 | -52.2 |
| C=C(O)OC1CCN(Cc2ccccc2)CC1 | CC(=O)OC1CCN(Cc2ccccc2)CC1 | -115.5 | -119.3 |
| N=C(O)N1CCC(O)C1 | NC(=O)N1CCC(O)C1 | -63.0 | -62.9 |
| CC(=O)OC1=NC(=CO)C=N1 | CC(=O)Oc1nc(C=O)c[nH]1 | -62.6 | -62.9 |
| CC(=O)Oc1ncc(C=O)[nH]1 | CC(=O)Oc1nc(C=O)c[nH]1 | 6.9 | 6.6 |
| C=C(O)OC1=NC(=CO)C=N1 | CC(=O)Oc1nc(C=O)c[nH]1 | -144.8 | -148.9 |
| C=C(O)Oc1nc(C=O)c[nH]1 | CC(=O)Oc1nc(C=O)c[nH]1 | -98.5 | -100.8 |